Calculated reaction enthalpies from bond strengths (isolated molecules, 298.15 K, bond dissociation enthalpies in kJ/mol, ±2 kJ/mol)

CC(=O)CC(Cl)Cl + O → CC(=O)CO + ClCCl; broken C-C in CC(=O)CC(Cl)Cl 339.3, O-H in O 496.4; formed C-O in CC(=O)CO 378.1, C-H in ClCCl 400.8; ΔH 835.7 - 778.9 = 56.8 kJ/mol

CCc1nc(C2CC2)co1 + ClCl → CCc1nc(Cl)co1 + ClC1CC1; broken C-C in CCc1nc(C2CC2)co1 505.2, Cl-Cl in ClCl 242.0; formed C-Cl in CCc1nc(Cl)co1 418.5, C-Cl in ClC1CC1 383.8; ΔH 747.2 - 802.3 = -55.1 kJ/mol